Calculated vibrations (isolated molecules, harmonic):

COC(O)(O)CC=O, C4H8O4

Vibrational wavenumbers, cm⁻¹: 85, 92, 111, 154, 186, 226, 285, 346, 391, 516, 530, 582, 638, 703, 789, 861, 922, 977, 1080, 1100, 1128, 1186, 1201, 1226, 1243, 1347, 1378, 1425, 1439, 1462, 1485, 1500, 1527, 1766, 2969, 3049, 3060, 3123, 3124, 3161, 3676, 3841
Zero-point energy: 79.9 kcal/mol
Entropy at 298.15 K (vibrations below 60 cm^-1 counted as 60): 389.2 J/(mol K)
Rotational constants (GHz): 3.209, 1.622, 1.436

COC(O)(O)CCF, C4H9FO3

Vibrational wavenumbers, cm⁻¹: 69, 94, 154, 176, 199, 214, 311, 319, 408, 456, 484, 548, 575, 638, 797, 869, 951, 966, 1067, 1087, 1114, 1134, 1187, 1220, 1230, 1250, 1280, 1366, 1373, 1425, 1449, 1467, 1482, 1500, 1518, 1528, 3050, 3074, 3089, 3126, 3128, 3155, 3159, 3793, 3847
Zero-point energy: 87.7 kcal/mol
Entropy at 298.15 K (vibrations below 60 cm^-1 counted as 60): 390.5 J/(mol K)
Rotational constants (GHz): 3.142, 1.452, 1.342

COC(O)(O)CNC(C)=O, C5H11NO4

Vibrational wavenumbers, cm⁻¹: 37, 57, 80, 94, 176, 196, 224, 240, 279, 314, 348, 410, 462, 480, 526, 563, 625, 643, 681, 728, 810, 857, 974, 1017, 1064, 1079, 1098, 1131, 1147, 1186, 1220, 1234, 1278, 1323, 1373, 1402, 1411, 1471, 1474, 1481, 1494, 1498, 1500, 1528, 1575, 1712, 3048, 3062, 3087, 3124, 3147, 3153, 3155, 3155, 3517, 3667, 3845
Zero-point energy: 109.3 kcal/mol
Entropy at 298.15 K (vibrations below 60 cm^-1 counted as 60): 441.2 J/(mol K)
Rotational constants (GHz): 2.391, 0.832, 0.790

COC(O)(O)C[S@@](C)=O, C4H10O4S

Vibrational wavenumbers, cm⁻¹: 52, 91, 131, 181, 204, 223, 246, 263, 304, 307, 349, 407, 431, 530, 549, 685, 693, 729, 747, 809, 874, 960, 966, 1039, 1061, 1082, 1116, 1175, 1189, 1222, 1237, 1288, 1338, 1377, 1437, 1458, 1466, 1474, 1498, 1502, 1528, 3054, 3054, 3084, 3134, 3149, 3153, 3158, 3190, 3455, 3835
Zero-point energy: 95.0 kcal/mol
Entropy at 298.15 K (vibrations below 60 cm^-1 counted as 60): 420.2 J/(mol K)
Rotational constants (GHz): 2.241, 1.016, 0.923